Computed reaction energies (gas phase, 298.15 K, from a machine-learned potential, ±0.03 eV)

reaction: type, ΔH (eV), ΔG (eV), log10 K
O=CCSSCc1ccncc1 + methanol (CO) → COC(O)CSSCc1ccncc1: addition of methanol to the carbonyl group, -0.516, 0.051, -0.9